A distorted molecule, calculated positions (Å), displacements from the relaxed shape (Å), forces (eV/Å, ±0.009) and work on the way back, half of force times distance (eV). Atoms in the order of the SMILES, hydrogens last

CC(C)[C@@H]1C(=O)N[C@H]1C

22
positions, displacements, forces, work
C -1.28 0.52 1.58 0.04 0.02 0.04 -0.64 0.02 -2.59 0.06
C -1.11 -0.42 0.30 0.02 -0.03 -0.01 0.35 2.27 0.47 0.03
C -2.34 -0.34 -0.60 0.04 0.05 -0.04 -0.77 -3.67 2.62 0.16
C 0.12 0.11 -0.53 0.04 0.05 -0.04 -0.59 -5.73 2.76 0.21
C 0.56 -0.93 -1.56 -0.01 -0.01 0.02 0.08 -0.59 -2.72 0.02
O 0.07 -1.49 -2.55 -0.01 -0.02 -0.02 0.15 0.80 1.64 0.03
N 1.82 -1.03 -1.08 0.01 -0.05 -0.07 -0.90 1.95 2.34 0.14
C 1.47 -0.09 0.14 -0.01 0.04 0.00 2.20 -3.61 0.36 0.08
C 2.41 1.02 0.32 0.07 -0.08 0.02 -5.72 4.11 -1.87 0.38
H -2.17 0.17 2.07 0.00 -0.01 -0.06 -0.16 -0.11 0.67 0.02
H -0.40 0.48 2.20 0.04 -0.01 0.02 0.01 0.26 0.24 0.00
H -1.54 1.53 1.17 -0.05 0.00 -0.06 0.60 -0.63 0.72 0.04
H -0.99 -1.42 0.72 -0.04 0.00 0.07 0.39 -0.18 -0.56 0.03
H -2.22 -1.10 -1.37 0.03 -0.08 0.07 -0.01 0.45 -0.66 0.04
H -3.25 -0.73 -0.01 -0.01 0.02 -0.01 1.07 0.57 -0.58 0.00
H -2.59 0.61 -0.90 0.01 -0.01 0.00 -0.24 2.16 -1.11 0.01
H -0.01 1.05 -0.82 0.06 -0.01 0.06 -0.86 4.16 -1.66 0.10
H 2.58 -1.66 -1.20 0.00 -0.06 -0.01 0.21 -0.60 -0.29 -0.02
H 1.51 -0.73 1.11 0.08 -0.03 0.04 -0.69 0.86 -1.48 0.07
H 2.34 1.67 -0.62 -0.02 0.00 0.01 0.48 -0.79 1.01 0.00
H 3.36 0.87 0.55 -0.01 0.04 0.00 4.04 -1.15 1.13 0.04
H 1.89 1.69 1.08 -0.06 -0.04 -0.02 1.00 -0.58 -0.43 0.01

Sum of the work: 1.45 eV. Energy above the relaxed shape: 1.44 eV